**Vibrations, calculated (isolated molecules, harmonic)**

CN(C)C/C=C/N, C5H12N2

Harmonic vibrations (cm^-1): 80, 88, 162, 252, 268, 284, 340, 358, 367, 398, 470, 578, 664, 808, 877, 962, 972, 1043, 1065, 1070, 1122, 1148, 1176, 1215, 1235, 1302, 1306, 1329, 1372, 1412, 1439, 1468, 1489, 1493, 1504, 1506, 1518, 1654, 1739, 2907, 2924, 2933, 3045, 3074, 3081, 3122, 3134, 3148, 3165, 3559, 3663
Zero-point energy: 4.667 eV
Entropy at 298.15 K (vibrations below 60 cm^-1 counted as 60): 376.1 J/(mol K)
Rotational constants (GHz): 7.176, 1.157, 1.065

CN(C)C/C=C\N, C5H12N2

Harmonic vibrations (cm^-1): 58, 126, 186, 257, 259, 293, 383, 402, 406, 450, 524, 689, 722, 739, 864, 936, 959, 1027, 1046, 1068, 1109, 1125, 1178, 1207, 1222, 1300, 1322, 1329, 1393, 1439, 1442, 1468, 1490, 1494, 1506, 1508, 1519, 1646, 1716, 2940, 2941, 2947, 3025, 3076, 3082, 3123, 3133, 3179, 3210, 3492, 3664
Zero-point energy: 4.688 eV
Entropy at 298.15 K (vibrations below 60 cm^-1 counted as 60): 369.2 J/(mol K)
Rotational constants (GHz): 4.288, 1.708, 1.628

NNc1nc(OC(F)(F)F)nnc1F, C4H3F4N5O

Harmonic vibrations (cm^-1): 34, 60, 70, 121, 143, 174, 181, 206, 296, 340, 374, 403, 426, 466, 504, 528, 549, 618, 628, 634, 715, 733, 794, 817, 830, 918, 977, 1101, 1151, 1207, 1238, 1267, 1276, 1284, 1364, 1389, 1436, 1462, 1572, 1616, 1647, 1708, 3476, 3552, 3671
Zero-point energy: 2.725 eV
Entropy at 298.15 K (vibrations below 60 cm^-1 counted as 60): 462.8 J/(mol K)
Rotational constants (GHz): 1.429, 0.387, 0.322

O=CCOC(=O)[C@@H](O)Cc1ccccc1, C11H12O4

Harmonic vibrations (cm^-1): 26, 34, 48, 77, 98, 119, 140, 166, 236, 264, 301, 355, 367, 388, 414, 433, 472, 498, 598, 628, 640, 712, 719, 756, 772, 787, 850, 862, 874, 911, 920, 950, 989, 1006, 1011, 1021, 1052, 1093, 1097, 1115, 1135, 1173, 1200, 1220, 1231, 1250, 1284, 1303, 1327, 1336, 1365, 1383, 1394, 1406, 1452, 1469, 1484, 1492, 1534, 1632, 1654, 1792, 1809, 2942, 3034, 3062, 3063, 3114, 3121, 3170, 3182, 3191, 3200, 3208, 3751
Zero-point energy: 5.837 eV
Entropy at 298.15 K (vibrations below 60 cm^-1 counted as 60): 498.1 J/(mol K)
Rotational constants (GHz): 1.089, 0.391, 0.335

C[C@@H]1[C@@H](O)CNC[C@@]1(C)[N+](=O)[O-], C7H14N2O3

Harmonic vibrations (cm^-1): 82, 122, 142, 187, 214, 243, 261, 270, 297, 313, 330, 351, 388, 414, 464, 494, 499, 578, 627, 722, 755, 776, 837, 857, 883, 909, 951, 970, 995, 1053, 1060, 1088, 1105, 1124, 1169, 1175, 1196, 1235, 1237, 1299, 1336, 1340, 1352, 1380, 1388, 1391, 1406, 1416, 1425, 1441, 1474, 1485, 1498, 1504, 1506, 1515, 1521, 1602, 3001, 3039, 3045, 3048, 3051, 3052, 3111, 3120, 3123, 3129, 3134, 3143, 3533, 3823
Zero-point energy: 6.076 eV
Entropy at 298.15 K (vibrations below 60 cm^-1 counted as 60): 431.6 J/(mol K)
Rotational constants (GHz): 1.198, 0.978, 0.871

C[C@@H]1[C@H](O)CNC[C@@]1(C)[N+](=O)[O-], C7H14N2O3

Harmonic vibrations (cm^-1): 44, 100, 140, 178, 206, 238, 258, 277, 294, 312, 351, 370, 427, 439, 483, 502, 523, 598, 647, 698, 741, 772, 846, 881, 899, 931, 957, 966, 996, 1026, 1065, 1066, 1122, 1132, 1152, 1176, 1198, 1235, 1256, 1299, 1320, 1335, 1367, 1372, 1384, 1394, 1415, 1420, 1431, 1439, 1481, 1490, 1495, 1500, 1503, 1516, 1524, 1596, 2976, 3009, 3043, 3047, 3065, 3077, 3091, 3103, 3114, 3138, 3156, 3176, 3559, 3771
Zero-point energy: 6.082 eV
Entropy at 298.15 K (vibrations below 60 cm^-1 counted as 60): 435.2 J/(mol K)
Rotational constants (GHz): 1.476, 0.802, 0.702